# Effects of one substituent, calculated (gas phase, 298.15 K, ±2 kJ/mol)

## Bond dissociation enthalpy

| substituent | molecule | product | bond dissociation enthalpy (kJ/mol) |
| --- | --- | --- | --- |
| vinyl | C=CCC(=N)OCCF | [CH2]C=C + N=[C]OCCF | 338 |
| 4-nitrophenyl | N=C(Cc1ccc([N+](=O)[O-])cc1)OCCF | N=[C]OCCF + [CH2]c1ccc([N+](=O)[O-])cc1 | 344 |
| 4-cyanophenyl | N#Cc1ccc(CC(=N)OCCF)cc1 | [CH2]c1ccc(C#N)cc1 + N=[C]OCCF | 344 |
| 4-methylphenyl | Cc1ccc(CC(=N)OCCF)cc1 | [CH2]c1ccc(C)cc1 + N=[C]OCCF | 350 |
| nitro | N=C(C[N+](=O)[O-])OCCF | N=[C]OCCF + [CH2][N+](=O)[O-] | 382 |
| phenoxy | N=C(COc1ccccc1)OCCF | N=[C]OCCF + [CH2]Oc1ccccc1 | 387 |
| trifluoromethyl | N=C(CC(F)(F)F)OCCF | N=[C]OCCF + [CH2]C(F)(F)F | 397 |
| tert-butyl | CC(C)(C)CC(=N)OCCF | [CH2]C(C)(C)C + N=[C]OCCF | 400 |
| H | CC(=N)OCCF | [CH3] + N=[C]OCCF | 401 |

## Deprotonation enthalpy

| substituent | molecule | product | deprotonation enthalpy (kJ/mol) |
| --- | --- | --- | --- |
| nitro | CN(C[N+](=O)[O-])C(=O)CP(C)C | CN(C[N+](=O)[O-])C(=O)[CH-]P(C)C | 1465 |
| trifluoromethyl | CN(CC(F)(F)F)C(=O)CP(C)C | CN(CC(F)(F)F)C(=O)[CH-]P(C)C | 1491 |
| acetyl | CC(=O)CN(C)C(=O)CP(C)C | CC(=O)CN(C)C(=O)[CH-]P(C)C | 1497 |
| ethynyl | C#CCN(C)C(=O)CP(C)C | C#CCN(C)C(=O)[CH-]P(C)C | 1503 |
| allyl | C=CCCN(C)C(=O)CP(C)C | C=CCCN(C)C(=O)[CH-]P(C)C | 1514 |
| H | CN(C)C(=O)CP(C)C | CN(C)C(=O)[CH-]P(C)C | 1516 |